**Acidities of CC(Br)CCCO, computed (isolated molecules, 298.15 K, ±1.8 kJ/mol)**

{"ion_formed": "CC(Br)CCC[O-]", "atom": "O", "deprotonation_enthalpy_kj_per_mol": 1534}